## Computed enthalpies of isomers (gas phase, 298.15 K)

### C9H17NO (±0.9 kJ/mol)

isomer: enthalpy above the lowest of these (kJ/mol)
CC[C@@H]1CCC[C@H](C(C)=O)N1: 0.0
CC[C@@H]1CCC[C@@H](C(C)=O)N1: 3.4

### C10H12ClNO2 (±1 kJ/mol)

CO/C(COc1ccccc1)=N/CCl: 0.0
CO/C(COc1ccccc1)=N\CCl: 17.0

### C9H17F2NO (±1 kJ/mol)

CO/C(CC(C)(C)C)=N/CC(F)F: 0.0
CO/C(CC(C)(C)C)=N\CC(F)F: 21.4

### C14H14N2S (±3 kJ/mol)

Nc1ccc(CC(=S)c2ccc(N)cc2)cc1: 0.0
Cc1ccc([C@@](N)(C#N)Cc2cccs2)cc1: 25.4

### C8H14BN7O4 (±1.3 kJ/mol)

N#C[C@@]1(Nc2nnco2)C[C@H](O)N[C@H](CNB(O)O)N1: 0.0
N#C[C@@]1(Nc2nnco2)C[C@@H](O)N[C@H](CNB(O)O)N1: 2.5

### C14H17NO (±1.1 kJ/mol)

C#C[C@@]1(C)CC[C@H](COc2ccccn2)C1: 0.0
C#C[C@@]1(C)CC[C@@H](COc2ccccn2)C1: 0.7

### C6H10N2O3 (±2 kJ/mol)

NCN1C[C@@H](C(=O)O)CC1=O: 0.0
CC(=O)NCC(O)(O)CC#N: 30.6
COC(=O)C[C@@](N)(C#N)CO: 108.6
COCCC(=O)/N=C/C(N)=O: 134.7
N[C@@H]1CCC(=O)[C@@H]([N+](=O)[O-])C1: 338.3

### C12H18BrN2O5P (±1.3 kJ/mol)

CP(C)[C@@]12C[C@@H](Br)N[C@H](C=O)[C@@H]1N[C@H](C(=O)O)[C@@H]2C(=O)O: 0.0
CP(C)[C@@]12C[C@@H](Br)N[C@H](C=O)[C@@H]1N[C@H](C(=O)O)[C@H]2C(=O)O: 6.2
CP(C)[C@@]12C[C@@H](Br)N[C@@H](C=O)[C@@H]1N[C@@H](C(=O)O)[C@@H]2C(=O)O: 7.5
CP(C)[C@@]12C[C@@H](Br)N[C@@H](C=O)[C@H]1N[C@H](C(=O)O)[C@@H]2C(=O)O: 56.6